**Enthalpies of homolysis, computed (gas phase, 298.15 K, from a machine-learned potential, ±2 kJ/mol)**

O=P(O)(O)OC=Cc1cccs1

{"bond": "C-C", "radicals_formed": "[CH]=COP(=O)(O)O + [c]1cccs1", "enthalpy_of_homolysis_kj_per_mol": 527.2}
{"bond": "O-P", "radicals_formed": "O=[P](O)OC=Cc1cccs1 + [OH]", "enthalpy_of_homolysis_kj_per_mol": 514.6}
{"bond": "C-H", "radicals_formed": "O=P(O)(O)OC=Cc1cc[c]s1 + [H]", "enthalpy_of_homolysis_kj_per_mol": 491.8}
{"bond": "C-H", "radicals_formed": "O=P(O)(O)OC=Cc1[c]ccs1 + [H]", "enthalpy_of_homolysis_kj_per_mol": 484.2}
{"bond": "C-H", "radicals_formed": "O=P(O)(O)OC=Cc1c[c]cs1 + [H]", "enthalpy_of_homolysis_kj_per_mol": 484.0}
{"bond": "C-H", "radicals_formed": "O=P(O)(O)O[C]=Cc1cccs1 + [H]", "enthalpy_of_homolysis_kj_per_mol": 474.0}
{"bond": "C-H", "radicals_formed": "O=P(O)(O)OC=[C]c1cccs1 + [H]", "enthalpy_of_homolysis_kj_per_mol": 442.5}
{"bond": "C-O", "radicals_formed": "[O]P(=O)(O)O + [CH]=Cc1cccs1", "enthalpy_of_homolysis_kj_per_mol": 441.5}
{"bond": "O-H", "radicals_formed": "[O]P(=O)(O)OC=Cc1cccs1 + [H]", "enthalpy_of_homolysis_kj_per_mol": 410.7}
{"bond": "O-P", "radicals_formed": "O=[P](O)O + [O]C=Cc1cccs1", "enthalpy_of_homolysis_kj_per_mol": 324.1}

O=P(O)(O)OC=Cc1ccncc1

{"bond": "O-P", "radicals_formed": "O=[P](O)OC=Cc1ccncc1 + [OH]", "enthalpy_of_homolysis_kj_per_mol": 516.4}
{"bond": "C-C", "radicals_formed": "[CH]=COP(=O)(O)O + [c]1ccncc1", "enthalpy_of_homolysis_kj_per_mol": 497.1}
{"bond": "C-H", "radicals_formed": "O=P(O)(O)OC=Cc1[c]cncc1 + [H]", "enthalpy_of_homolysis_kj_per_mol": 474.2}
{"bond": "C-H", "radicals_formed": "O=P(O)(O)O[C]=Cc1ccncc1 + [H]", "enthalpy_of_homolysis_kj_per_mol": 467.2}
{"bond": "C-H", "radicals_formed": "O=P(O)(O)OC=[C]c1ccncc1 + [H]", "enthalpy_of_homolysis_kj_per_mol": 452.4}
{"bond": "C-H", "radicals_formed": "O=P(O)(O)OC=Cc1c[c]ncc1 + [H]", "enthalpy_of_homolysis_kj_per_mol": 449.5}
{"bond": "O-H", "radicals_formed": "[O]P(=O)(O)OC=Cc1ccncc1 + [H]", "enthalpy_of_homolysis_kj_per_mol": 440.1}
{"bond": "C-O", "radicals_formed": "[O]P(=O)(O)O + [CH]=Cc1ccncc1", "enthalpy_of_homolysis_kj_per_mol": 436.4}
{"bond": "O-P", "radicals_formed": "O=[P](O)O + [O]C=Cc1ccncc1", "enthalpy_of_homolysis_kj_per_mol": 345.9}

O=[N+]([O-])c1ccc(C=COP(=O)(O)O)cc1

{"bond": "O-P", "radicals_formed": "O=[N+]([O-])c1ccc(C=CO[P](=O)O)cc1 + [OH]", "enthalpy_of_homolysis_kj_per_mol": 515.9}
{"bond": "C-C", "radicals_formed": "O=[N+]([O-])c1cc[c]cc1 + [CH]=COP(=O)(O)O", "enthalpy_of_homolysis_kj_per_mol": 502.9}
{"bond": "C-H", "radicals_formed": "O=[N+]([O-])c1[c]cc(C=COP(=O)(O)O)cc1 + [H]", "enthalpy_of_homolysis_kj_per_mol": 483.7}
{"bond": "O-H", "radicals_formed": "[O]P(=O)(O)OC=Cc1ccc([N+](=O)[O-])cc1 + [H]", "enthalpy_of_homolysis_kj_per_mol": 483.7}
{"bond": "C-H", "radicals_formed": "O=[N+]([O-])c1c[c]c(C=COP(=O)(O)O)cc1 + [H]", "enthalpy_of_homolysis_kj_per_mol": 475.1}
{"bond": "C-H", "radicals_formed": "O=[N+]([O-])c1ccc(C=[C]OP(=O)(O)O)cc1 + [H]", "enthalpy_of_homolysis_kj_per_mol": 467.5}
{"bond": "C-H", "radicals_formed": "O=[N+]([O-])c1ccc([C]=COP(=O)(O)O)cc1 + [H]", "enthalpy_of_homolysis_kj_per_mol": 446.6}
{"bond": "C-O", "radicals_formed": "[CH]=Cc1ccc([N+](=O)[O-])cc1 + [O]P(=O)(O)O", "enthalpy_of_homolysis_kj_per_mol": 436.6}
{"bond": "O-P", "radicals_formed": "[O]C=Cc1ccc([N+](=O)[O-])cc1 + O=[P](O)O", "enthalpy_of_homolysis_kj_per_mol": 342.5}
{"bond": "C-N", "radicals_formed": "O=[N+][O-] + O=P(O)(O)OC=Cc1cc[c]cc1", "enthalpy_of_homolysis_kj_per_mol": 310.3}